Bonds broken and formed (calculated, isolated molecules, 298.15 K, bond dissociation enthalpies in kJ/mol, ±1.9 kJ/mol)

CCC(=O)CCOC + O -> CO + CCC(=O)CCO: ΔH 14.8 kJ/mol
  broken: C-O in CCC(=O)CCOC 353.1, O-H in O 496.4
  formed: C-O in CO 384.1, O-H in CCC(=O)CCO 450.6

C#CC(C)=S + C -> CC(C)=S + C#C: ΔH 20.3 kJ/mol
  broken: C-C in C#CC(C)=S 494.5, C-H in C 438.0
  formed: C-C in CC(C)=S 355.0, C-H in C#C 557.2